Calculated conformers (gas phase, atoms numbered as in the SMILES, hydrogens last, ±0.1 kcal/mol)

FC(F)(F)[C@@H]1[C@H]2CCC[C@H]21:

conformer,shape,relative energy (kcal/mol)
1,F1-C2-C5-C6 155°,0.00
2,F1-C2-C5-C6 155°,3.53

FC(F)(F)O[C@H]1[C@H]2CCC[C@H]21:

conformer,shape,relative energy (kcal/mol)
1,F1-C2-O5-C6 60°; C2-O5-C6-C7 90°,0.00
2,F1-C2-O5-C6 58°; C2-O5-C6-C7 -167°,2.21

FC(F)[C@H]1[C@H]2CCC[C@H]21:

conformer,shape,relative energy (kcal/mol)
1,F1-C2-C4-C5 84°,0.00
2,F1-C2-C4-C5 -149°,3.26